Electron affinities of radicals (calculated, gas phase, 298.15 K, from a machine-learned potential, ±1.8 kJ/mol)

{"radical": "[C]#CCCCCBr", "anion": "[C-]#CCCCCBr", "electron_affinity_kj_per_mol": 301.4}
{"radical": "[C]#CCCC(Br)Br", "anion": "[C-]#CCCC(Br)Br", "electron_affinity_kj_per_mol": 318.6}
{"radical": "[C]#CC(Br)CC", "anion": "[C-]#CC(Br)CC", "electron_affinity_kj_per_mol": 335.6}